**Calculated enthalpies of homolysis (gas phase, 298.15 K, ±2 kJ/mol)**

**NCCS(=O)(=O)NCO**

bond	radicals formed	enthalpy of homolysis (kJ/mol)
N-S	NCC[S](=O)=O + [NH]CO	316.8
C-S	[CH2]CN + O=[S](=O)NCO	323.1
C-N	amino radical, [NH2] + [CH2]CS(=O)(=O)NCO	355.0
C-C	[CH2]N + [CH2]S(=O)(=O)NCO	355.6
C-H	N[CH]CS(=O)(=O)NCO + hydrogen atom, [H]	371.1
C-N	[NH]S(=O)(=O)CCN + [CH2]O	380.5
C-O	[CH2]NS(=O)(=O)CCN + hydroxyl radical, [OH]	390.4
C-H	NCCS(=O)(=O)N[CH]O + hydrogen atom, [H]	403.1
N-H	[NH]CCS(=O)(=O)NCO + hydrogen atom, [H]	417.4
C-H	NC[CH]S(=O)(=O)NCO + hydrogen atom, [H]	420.7
N-H	NCCS(=O)(=O)[N]CO + hydrogen atom, [H]	444.9
O-H	NCCS(=O)(=O)NC[O] + hydrogen atom, [H]	448.7

**NCCS(=O)(=O)NCS**

bond	radicals formed	enthalpy of homolysis (kJ/mol)
C-S	[CH2]NS(=O)(=O)CCN + sulfanyl radical, [SH]	286.7
N-S	NCC[S](=O)=O + [NH]CS	308.2
C-S	[CH2]CN + O=[S](=O)NCS	320.8
C-N	[NH]S(=O)(=O)CCN + [CH2]S	344.9
C-C	[CH2]N + [CH2]S(=O)(=O)NCS	357.6
C-N	amino radical, [NH2] + [CH2]CS(=O)(=O)NCS	359.7
S-H	NCCS(=O)(=O)NC[S] + hydrogen atom, [H]	367.6
C-H	NCCS(=O)(=O)N[CH]S + hydrogen atom, [H]	379.1
C-H	N[CH]CS(=O)(=O)NCS + hydrogen atom, [H]	382.4
N-H	[NH]CCS(=O)(=O)NCS + hydrogen atom, [H]	418.0
C-H	NC[CH]S(=O)(=O)NCS + hydrogen atom, [H]	418.9
N-H	NCCS(=O)(=O)[N]CS + hydrogen atom, [H]	421.7

**NCNS(=O)(=O)CBr**

bond	radicals formed	enthalpy of homolysis (kJ/mol)
C-S	NCN[S](=O)=O + [CH2]Br	287.2
C-Br	[CH2]S(=O)(=O)NCN + bromine atom, [Br]	288.9
N-S	[NH]CN + O=[S](=O)CBr	319.7
C-N	amino radical, [NH2] + [CH2]NS(=O)(=O)CBr	351.4
C-N	[CH2]N + [NH]S(=O)(=O)CBr	361.4
C-H	N[CH]NS(=O)(=O)CBr + hydrogen atom, [H]	380.2
C-H	NCNS(=O)(=O)[CH]Br + hydrogen atom, [H]	413.2
N-H	[NH]CNS(=O)(=O)CBr + hydrogen atom, [H]	429.1
N-H	NC[N]S(=O)(=O)CBr + hydrogen atom, [H]	436.3